Computed tautomeric equilibria (isolated molecules, 298.15 K, from a machine-learned potential, ±0.5 kcal/mol):

tautomer A: tautomer B | ΔH (A to B) (kcal/mol) | ΔG (A to B) (kcal/mol)
- C=C(O)N1CCC(C2CC2)CC1: CC(=O)N1CCC(C2CC2)CC1 | -24.1 | -24.3
- N#Cc1cc(CO)n[nH]1: N#Cc1cc(CO)[nH]n1 | -1.3 | -1.2
- C=C(O)OCCCCOS(C)(=O)=O: CC(=O)OCCCCOS(C)(=O)=O | -26.9 | -26.3